**Geometry, calculated (isolated molecules, Å, at the energy minimum)**

NCCC(=S)c1ccncc1, C8H10N2S

21
NCCC(=S)c1ccncc1
N -0.84 2.42 -0.19
C 0.42 2.57 0.53
C 0.90 1.22 1.07
C 1.20 0.23 -0.03
S 2.46 0.47 -1.03
C 0.30 -0.94 -0.19
C 0.77 -2.14 -0.72
C -0.11 -3.21 -0.85
N -1.40 -3.15 -0.51
C -1.84 -2.00 -0.01
C -1.04 -0.88 0.18
H -0.69 1.98 -1.08
H -1.24 3.33 -0.39
H 1.23 2.99 -0.09
H 0.26 3.24 1.37
H 1.82 1.38 1.62
H 0.15 0.82 1.75
H 1.80 -2.24 -1.03
H 0.23 -4.15 -1.25
H -2.89 -1.96 0.25
H -1.47 0.03 0.58

Rotational constants (GHz): 1.545, 0.690, 0.516

C=Cc1cccc(CB(O)O)c1, C9H11BO2

23
C=Cc1cccc(CB(O)O)c1
C -1.27 -3.34 -0.08
C -0.72 -2.70 0.96
C -0.01 -1.42 0.92
C 0.65 -0.98 2.07
C 1.35 0.22 2.07
C 1.40 1.00 0.92
C 0.75 0.58 -0.25
C 0.75 1.45 -1.48
B -0.53 2.37 -1.60
O -0.56 3.29 -2.61
O -1.60 2.29 -0.77
C 0.05 -0.62 -0.22
H -1.22 -2.95 -1.09
H -1.77 -4.29 0.06
H -0.79 -3.16 1.94
H 0.61 -1.58 2.97
H 1.86 0.55 2.96
H 1.96 1.93 0.92
H 0.80 0.83 -2.38
H 1.64 2.08 -1.50
H -1.38 3.79 -2.61
H -1.49 1.62 -0.09
H -0.47 -0.94 -1.12

Rotational constants (GHz): 1.542, 0.548, 0.452